# Bond dissociation enthalpies (computed, isolated molecules, 298.15 K, some bonds left out, ±2 kJ/mol)

## O=NOCCCCBr

| bond | radicals formed | bond dissociation enthalpy (kJ/mol) |
| --- | --- | --- |
| N-O | [N]=O + [O]CCCCBr | 174.6 |
| C-O | [O]N=O + [CH2]CCCBr | 252.0 |
| C-Br | [CH2]CCCON=O + bromine atom, [Br] | 299.1 |
| C-C | [CH2]ON=O + [CH2]CCBr | 369.2 |
| C-C | [CH2]CON=O + [CH2]CBr | 369.9 |
| C-C | [CH2]CCON=O + [CH2]Br | 377.1 |
| C-H | O=NOCC[CH]CBr + hydrogen atom, [H] | 404.7 |
| C-H | O=NOCCC[CH]Br + hydrogen atom, [H] | 412.1 |
| C-H | O=NOC[CH]CCBr + hydrogen atom, [H] | 418.3 |

## CC(C)C(Oc1ccccc1)c1ccccc1

| bond | radicals formed | bond dissociation enthalpy (kJ/mol) |
| --- | --- | --- |
| C-O | CC(C)[CH]c1ccccc1 + phenoxy radical, [O]c1ccccc1 | 240.4 |
| C-C | isopropyl radical, C[CH]C + [CH](Oc1ccccc1)c1ccccc1 | 315.8 |
| C-H | CC(C)[C](Oc1ccccc1)c1ccccc1 + hydrogen atom, [H] | 367.3 |
| C-C | methyl radical, [CH3] + C[CH]C(Oc1ccccc1)c1ccccc1 | 375.3 |
| C-H | C[C](C)C(Oc1ccccc1)c1ccccc1 + hydrogen atom, [H] | 407.9 |
| C-C | CC(C)[CH]Oc1ccccc1 + phenyl radical, [c]1ccccc1 | 420.7 |
| C-H | [CH2]C(C)C(Oc1ccccc1)c1ccccc1 + hydrogen atom, [H] | 426.2 |
| C-O | CC(C)C([O])c1ccccc1 + phenyl radical, [c]1ccccc1 | 431.0 |
| C-H | CC(C)C(Oc1[c]cccc1)c1ccccc1 + hydrogen atom, [H] | 469.6 |
| C-H | CC(C)C(Oc1c[c]ccc1)c1ccccc1 + hydrogen atom, [H] | 470.1 |
| C-H | CC(C)C(Oc1ccccc1)c1[c]cccc1 + hydrogen atom, [H] | 470.2 |
| C-H | CC(C)C(Oc1ccccc1)c1c[c]ccc1 + hydrogen atom, [H] | 471.0 |
| C-H | CC(C)C(Oc1ccccc1)c1cc[c]cc1 + hydrogen atom, [H] | 472.5 |
| C-H | CC(C)C(Oc1cc[c]cc1)c1ccccc1 + hydrogen atom, [H] | 475.4 |

## CCC1CCCC(C=O)C1

| bond | radicals formed | bond dissociation enthalpy (kJ/mol) |
| --- | --- | --- |
| C-C | CCC1C[CH]CCC1 + formyl radical, [CH]=O | 346.7 |
| C-H | CCC1CCC[C](C=O)C1 + hydrogen atom, [H] | 361.4 |
| C-C | ethyl radical, [CH2]C + O=CC1C[CH]CCC1 | 367.4 |
| C-H | CCC1CCCC([C]=O)C1 + hydrogen atom, [H] | 373.0 |
| C-C | methyl radical, [CH3] + [CH2]C1CCCC(C=O)C1 | 374.6 |
| C-H | CC[C]1CCCC(C=O)C1 + hydrogen atom, [H] | 407.1 |
| C-H | C[CH]C1CCCC(C=O)C1 + hydrogen atom, [H] | 413.1 |
| C-H | CCC1C[CH]CC(C=O)C1 + hydrogen atom, [H] | 414.8 |
| C-H | CCC1[CH]CCC(C=O)C1 + hydrogen atom, [H] | 415.4 |
| C-H | CCC1[CH]C(C=O)CCC1 + hydrogen atom, [H] | 416.0 |
| C-H | CCC1CC[CH]C(C=O)C1 + hydrogen atom, [H] | 416.2 |
| C-H | [CH2]CC1CCCC(C=O)C1 + hydrogen atom, [H] | 423.9 |